Reaction thermochemistry (calculated, isolated molecules, 298.15 K, machine-learned potential, ±3 kJ/mol):

{"reaction": "C#CC1(CNc2nn[nH]n2)SC(C(=O)OC)CC1NO + [H][H] -> C=CC1(CNc2nn[nH]n2)SC(C(=O)OC)CC1NO", "heat_of_reaction_kj_per_mol": -166}
{"reaction": "C#CC1(CNc2nn[nH]n2)SC(C(=O)OC)CC1NO + C -> C#CC1(C)SC(C(=O)OC)CC1NO + CNc1nn[nH]n1", "heat_of_reaction_kj_per_mol": 33}
{"reaction": "O=C(C=CCF)OCCO + O -> O=C(O)C=CCF + OCCO", "heat_of_reaction_kj_per_mol": 17}
{"reaction": "O=C(C=CCF)OCCO -> C=COC(=O)C=CCF + O", "heat_of_reaction_kj_per_mol": 41}
{"reaction": "C1CC2SCCC2CS1 + OO -> O=S1CCC2SCCC2C1 + O", "heat_of_reaction_kj_per_mol": -218}
{"reaction": "C1CC2SCCC2CS1 + ClCl -> ClC1CSC2CCSCC12 + Cl", "heat_of_reaction_kj_per_mol": -126}
{"reaction": "O=C(O)C(NOC(F)(F)F)B(O)O + C -> CC(NOC(F)(F)F)B(O)O + O=CO", "heat_of_reaction_kj_per_mol": 39}
{"reaction": "O=C(O)C(NOC(F)(F)F)B(O)O + ClCl -> O=C(O)C(Cl)(NOC(F)(F)F)B(O)O + Cl", "heat_of_reaction_kj_per_mol": -102}
{"reaction": "O=CCC(CCl)[N+](=O)[O-] + ClCl -> O=CC(Cl)C(CCl)[N+](=O)[O-] + Cl", "heat_of_reaction_kj_per_mol": -105}
{"reaction": "O=CCC(CCl)[N+](=O)[O-] + [H][H] -> O=[N+]([O-])C(CCl)CCO", "heat_of_reaction_kj_per_mol": -76}
{"reaction": "BrC12CCCCCC1CCCC2 -> C1=C2CCCCCC2CCC1 + Br", "heat_of_reaction_kj_per_mol": 67}
{"reaction": "BrC12CCCCCC1CCCC2 + ClCl -> ClC1CCCCC2(Br)CCCCC12 + Cl", "heat_of_reaction_kj_per_mol": -127}